## Computed conformers (isolated molecules, atoms numbered as in the SMILES, hydrogens last, ±0.1 kcal/mol)

### O/N=C/[C@@H]1CC[C@@H](Oc2nnc[nH]2)[C@H]([C@@H](O)c2ccccc2)C1

conformer: shape, relative energy (kcal/mol)
1: H24-O1-N2-C3 180°; N2-C3-C4-C5 123°; C6-C7-O8-C9 -141°; C7-O8-C9-N10 6°; C7-C14-C15-O16 -56°; C3 on C4 equatorial; O8 on C7 equatorial; C15 on C14 equatorial; hydrogen bond O16-H···N10 1.96 Å, 0.00
2: H24-O1-N2-C3 -180°; N2-C3-C4-C5 1°; C6-C7-O8-C9 -79°; C7-O8-C9-N10 -6°; C7-C14-C15-O16 74°; C3 on C4 equatorial; O8 on C7 equatorial; C15 on C14 equatorial, 4.52
3: H24-O1-N2-C3 180°; N2-C3-C4-C5 1°; C6-C7-O8-C9 -145°; C7-O8-C9-N10 9°; C7-C14-C15-O16 73°; C3 on C4 equatorial; O8 on C7 equatorial; C15 on C14 equatorial, 4.56
4: H24-O1-N2-C3 -180°; N2-C3-C4-C5 2°; C6-C7-O8-C9 65°; C7-O8-C9-N10 -12°; C7-C14-C15-O16 -49°; C3 on C4 equatorial; O8 on C7 equatorial; C15 on C14 equatorial, 4.67
5: H24-O1-N2-C3 -180°; N2-C3-C4-C5 120°; C6-C7-O8-C9 67°; C7-O8-C9-N10 6°; C7-C14-C15-O16 172°; C3 on C4 equatorial; O8 on C7 equatorial; C15 on C14 equatorial, 5.60

### O/N=C/[C@@H]1CC[C@@H](Oc2nnc[nH]2)[C@H]([C@H](O)c2ccccc2)C1

1: H24-O1-N2-C3 -180°; N2-C3-C4-C5 121°; C6-C7-O8-C9 -138°; C7-O8-C9-N10 -11°; C7-C14-C15-O16 -62°; C3 on C4 equatorial; O8 on C7 equatorial; C15 on C14 equatorial; hydrogen bond O16-H···N10 1.94 Å, 0.00
2: H24-O1-N2-C3 -180°; N2-C3-C4-C5 -117°; C6-C7-O8-C9 -99°; C7-O8-C9-N10 6°; C7-C14-C15-O16 177°; C3 on C4 equatorial; O8 on C7 equatorial; C15 on C14 equatorial, 3.14
3: H24-O1-N2-C3 -179°; N2-C3-C4-C5 120°; C6-C7-O8-C9 68°; C7-O8-C9-N10 -10°; C7-C14-C15-O16 -169°; C3 on C4 equatorial; O8 on C7 equatorial; C15 on C14 equatorial, 4.41
4: H24-O1-N2-C3 180°; N2-C3-C4-C5 121°; C6-C7-O8-C9 -116°; C7-O8-C9-N10 134°; C7-C14-C15-O16 -60°; C3 on C4 equatorial; O8 on C7 equatorial; C15 on C14 equatorial; hydrogen bond N13-H···O16 1.96 Å, 5.42
5: H24-O1-N2-C3 179°; N2-C3-C4-C5 3°; C6-C7-O8-C9 -116°; C7-O8-C9-N10 135°; C7-C14-C15-O16 -60°; C3 on C4 equatorial; O8 on C7 equatorial; C15 on C14 equatorial; hydrogen bond N13-H···O16 1.98 Å, 5.58

### O/N=C/[C@@H]1CC[C@H](Oc2nnc[nH]2)[C@@H]([C@@H](O)c2ccccc2)C1

1: H24-O1-N2-C3 179°; N2-C3-C4-C5 -116°; C6-C7-O8-C9 160°; C7-O8-C9-N10 1°; C7-C14-C15-O16 -174°; C3 on C4 equatorial; O8 on C7 axial; C15 on C14 axial, 0.00
2: H24-O1-N2-C3 179°; N2-C3-C4-C5 -120°; C6-C7-O8-C9 140°; C7-O8-C9-N10 11°; C7-C14-C15-O16 64°; hydrogen bond O16-H···N10 1.90 Å, 0.36
3: H24-O1-N2-C3 -180°; N2-C3-C4-C5 128°; C6-C7-O8-C9 80°; C7-O8-C9-N10 -2°; C7-C14-C15-O16 59°; C3 on C4 axial; O8 on C7 equatorial; C15 on C14 equatorial, 0.82
4: H24-O1-N2-C3 -179°; N2-C3-C4-C5 -118°; C6-C7-O8-C9 116°; C7-O8-C9-N10 -135°; C7-C14-C15-O16 60°; C3 on C4 axial; O8 on C7 equatorial; C15 on C14 equatorial; hydrogen bond N13-H···O16 1.98 Å, 2.13